Computed electron affinities of radicals (isolated molecules, 298.15 K, ±0.4 kcal/mol)

| radical | anion | electron affinity (kcal/mol) |
| --- | --- | --- |
| C=CCC=CC[NH] | C=CCC=CC[NH-] | 21.3 |
| C=CC[CH]C(C)=O | C=CC[CH-]C(C)=O | 42.1 |
| [CH2]C(=O)NC=CCC=C | C=CCC=CNC([CH2-])=O | 43.4 |
| C=C[CH]C=O | C=C[CH-]C=O | 44.6 |
| [CH2]C(=O)CCC=C | C=CCCC([CH2-])=O | 44.8 |
| [CH2]C(=O)OC=CCC=C | C=CCC=COC([CH2-])=O | 50.5 |
| C=CCC=C[N]C(C)=O | C=CCC=C[N-]C(C)=O | 57.3 |